**Conformers, computed (isolated molecules, atoms numbered as in the SMILES, hydrogens last, ±0.4 kJ/mol)**

C[C@H](O[C@@H]1CC[C@@H](S)CCS1)c1ccc(CO)cc1:

| conformer | shape | energy above the lowest (kJ/mol) |
| --- | --- | --- |
| 1 | C1-C2-O3-C4 80°; C2-O3-C4-C5 -166°; C6-C7-S8-H30 -59°; C1-C2-C12-C13 -93°; C14-C15-C16-O17 43° | 0.0 |
| 2 | C1-C2-O3-C4 168°; C2-O3-C4-C5 -95°; C6-C7-S8-H30 66°; C1-C2-C12-C13 -89°; C14-C15-C16-O17 -51° | 3.3 |
| 3 | C1-C2-O3-C4 165°; C2-O3-C4-C5 -147°; C6-C7-S8-H30 -59°; C1-C2-C12-C13 -122°; C14-C15-C16-O17 -124° | 3.4 |
| 4 | C1-C2-O3-C4 85°; C2-O3-C4-C5 -165°; C6-C7-S8-H30 65°; C1-C2-C12-C13 -141°; C14-C15-C16-O17 167° | 5.8 |
| 5 | C1-C2-O3-C4 172°; C2-O3-C4-C5 -93°; C6-C7-S8-H30 64°; C1-C2-C12-C13 -96°; C14-C15-C16-O17 47° | 7.2 |

C[S@](=O)[C@H](O)/C=C/C(=O)CC#N:

| conformer | shape | energy above the lowest (kJ/mol) |
| --- | --- | --- |
| 1 | C1-S2-C4-O5 72°; S2-C4-O5-H17 34°; S2-C4-C6-C7 113°; C6-C7-C8-O9 -7°; C7-C8-C10-C11 -50°; hydrogen bond O5-H···O3 1.97 Å | 0.0 |
| 2 | C1-S2-C4-O5 71°; S2-C4-O5-H17 37°; S2-C4-C6-C7 121°; C6-C7-C8-O9 7°; C7-C8-C10-C11 42°; hydrogen bond O5-H···O3 2.01 Å | 2.7 |
| 3 | C1-S2-C4-O5 72°; S2-C4-O5-H17 35°; S2-C4-C6-C7 -91°; C6-C7-C8-O9 -6°; C7-C8-C10-C11 40°; hydrogen bond O5-H···O3 1.98 Å | 4.9 |
| 4 | C1-S2-C4-O5 70°; S2-C4-O5-H17 38°; S2-C4-C6-C7 117°; C6-C7-C8-O9 174°; C7-C8-C10-C11 -58°; hydrogen bond O5-H···O3 2.02 Å | 5.0 |

C[S@](=O)[C@@H](O)/C=C/C(=O)CC#N:

| conformer | shape | energy above the lowest (kJ/mol) |
| --- | --- | --- |
| 1 | C1-S2-C4-O5 75°; S2-C4-O5-H17 31°; S2-C4-C6-C7 -113°; C6-C7-C8-O9 2°; C7-C8-C10-C11 -45°; hydrogen bond O5-H···O3 1.93 Å | 0.0 |
| 2 | C1-S2-C4-O5 77°; S2-C4-O5-H17 30°; S2-C4-C6-C7 -112°; C6-C7-C8-O9 2°; C7-C8-C10-C11 42°; hydrogen bond O5-H···O3 1.91 Å | 1.2 |
| 3 | C1-S2-C4-O5 77°; S2-C4-O5-H17 29°; S2-C4-C6-C7 -112°; C6-C7-C8-O9 2°; C7-C8-C10-C11 -180°; hydrogen bond O5-H···O3 1.90 Å | 2.0 |
| 4 | C1-S2-C4-O5 167°; S2-C4-O5-H17 -48°; S2-C4-C6-C7 -98°; C6-C7-C8-O9 174°; C7-C8-C10-C11 -52°; hydrogen bond O5-H···O3 2.27 Å | 2.0 |
| 5 | C1-S2-C4-O5 77°; S2-C4-O5-H17 29°; S2-C4-C6-C7 -109°; C6-C7-C8-O9 177°; C7-C8-C10-C11 -58°; hydrogen bond O5-H···O3 1.90 Å | 2.1 |

C[S@](=O)[C@@H](O)/C=C\C(=O)CC#N:

| conformer | shape | energy above the lowest (kJ/mol) |
| --- | --- | --- |
| 1 | C1-S2-C4-O5 86°; S2-C4-O5-H17 21°; S2-C4-C6-C7 73°; C6-C7-C8-O9 -6°; C7-C8-C10-C11 40°; hydrogen bond O5-H···O3 1.82 Å | 0.0 |
| 2 | C1-S2-C4-O5 87°; S2-C4-O5-H17 20°; S2-C4-C6-C7 73°; C6-C7-C8-O9 -7°; C7-C8-C10-C11 -178°; hydrogen bond O5-H···O3 1.82 Å | 1.2 |
| 3 | C1-S2-C4-O5 43°; S2-C4-O5-H17 83°; S2-C4-C6-C7 -73°; C6-C7-C8-O9 -44°; C7-C8-C10-C11 39°; hydrogen bond O5-H···O9 1.76 Å | 5.7 |
| 4 | C1-S2-C4-O5 148°; S2-C4-O5-H17 -38°; S2-C4-C6-C7 105°; C6-C7-C8-O9 -18°; C7-C8-C10-C11 -38°; hydrogen bond O5-H···O3 1.99 Å | 12.5 |

CSC[C@H](C(=O)O)[S@](C)=O:

| conformer | shape | energy above the lowest (kJ/mol) |
| --- | --- | --- |
| 1 | C1-S2-C3-C4 76°; S2-C3-C4-C5 -166°; C3-C4-C5-O6 98°; C4-C5-O7-H17 -10°; C3-C4-S8-C9 179°; hydrogen bond O7-H···O10 1.70 Å | 0.0 |
| 2 | C1-S2-C3-C4 81°; S2-C3-C4-C5 -67°; C3-C4-C5-O6 110°; C4-C5-O7-H17 -16°; C3-C4-S8-C9 178°; hydrogen bond O7-H···O10 1.74 Å | 2.0 |
| 3 | C1-S2-C3-C4 69°; S2-C3-C4-C5 -121°; C3-C4-C5-O6 19°; C4-C5-O7-H17 10°; C3-C4-S8-C9 -74°; hydrogen bond O7-H···O10 1.72 Å | 8.2 |
| 4 | C1-S2-C3-C4 69°; S2-C3-C4-C5 -85°; C3-C4-C5-O6 -35°; C4-C5-O7-H17 177°; C3-C4-S8-C9 58° | 9.4 |

CSC[C@H](C(=O)O)[S@@](C)=O:

| conformer | shape | energy above the lowest (kJ/mol) |
| --- | --- | --- |
| 1 | C1-S2-C3-C4 59°; S2-C3-C4-C5 165°; C3-C4-C5-O6 10°; C4-C5-O7-H17 12°; C3-C4-S8-C9 66°; hydrogen bond O7-H···O10 1.66 Å | 0.0 |
| 2 | C1-S2-C3-C4 72°; S2-C3-C4-C5 -97°; C3-C4-C5-O6 6°; C4-C5-O7-H17 14°; C3-C4-S8-C9 71°; hydrogen bond O7-H···O10 1.73 Å | 2.7 |
| 3 | C1-S2-C3-C4 171°; S2-C3-C4-C5 -90°; C3-C4-C5-O6 4°; C4-C5-O7-H17 15°; C3-C4-S8-C9 72°; hydrogen bond O7-H···O10 1.75 Å | 9.3 |
| 4 | C1-S2-C3-C4 -73°; S2-C3-C4-C5 -61°; C3-C4-C5-O6 140°; C4-C5-O7-H17 -180°; C3-C4-S8-C9 -170° | 11.0 |
| 5 | C1-S2-C3-C4 89°; S2-C3-C4-C5 51°; C3-C4-C5-O6 -135°; C4-C5-O7-H17 -180°; C3-C4-S8-C9 -160° | 11.7 |